**Computed electron affinities of radicals (gas phase, 298.15 K, from a machine-learned potential, ±2 kJ/mol)**

radical,anion,electron affinity (kJ/mol)
[NH]c1ccc(C2C=CC(c3cccs3)C=C2)cc1,[NH-]c1ccc(C2C=CC(c3cccs3)C=C2)cc1,166.7
O=C(O)[C]1C=CC(C(=O)O)C=C1,O=C(O)[C-]1C=CC(C(=O)O)C=C1,218.1
[O]C(=O)C1C=CC(C(=O)O)C=C1,O=C([O-])C1C=CC(C(=O)O)C=C1,435.9